**Bonds broken and formed, calculated (isolated molecules, 298.15 K, bond dissociation enthalpies in kcal/mol, ±0.5 kcal/mol)**

CC(C)C1CC(C#N)CO1 + [H][H] → C#N + CC(C)C1CCCO1: ΔH -1.9 kcal/mol
  broken: C-C in CC(C)C1CC(C#N)CO1 118.0, H-H in [H][H] 104.1
  formed: C-H in C#N 126.3, C-H in CC(C)C1CCCO1 97.7

CC(C)C1CC(CN)CO1 + C → CC(C)C + NCC1CCOC1: ΔH 7.2 kcal/mol
  broken: C-C in CC(C)C1CC(CN)CO1 84.1, C-H in C 104.7
  formed: C-C in CC(C)C 88.2, C-H in NCC1CCOC1 93.4

CC(C)C1CC(CO)CO1 + S → CC(C)C1CC(S)CO1 + CO: ΔH 8.2 kcal/mol
  broken: C-C in CC(C)C1CC(CO)CO1 85.8, S-H in S 90.9
  formed: C-S in CC(C)C1CC(S)CO1 72.5, C-H in CO 96.0